Computed positions (Å), a relaxed molecule. Atoms in the order of the SMILES, hydrogens last

23
C10H10FNO
C 0.903 -2.421 -0.043
C 0.496 -2.057 1.178
C -0.607 -1.129 1.415
C -1.362 -0.504 0.275
C -0.554 0.517 -0.494
C -0.564 0.530 -1.887
C 0.154 1.482 -2.604
C 0.882 2.421 -1.900
F 1.579 3.347 -2.581
C 0.919 2.441 -0.518
C 0.195 1.481 0.180
N -1.010 -0.770 2.584
O -0.268 -1.367 3.612
H 0.447 -2.032 -0.942
H 1.721 -3.116 -0.165
H 0.987 -2.454 2.054
H -1.703 -1.285 -0.407
H -2.248 -0.030 0.699
H -1.141 -0.213 -2.422
H 0.153 1.500 -3.683
H 1.502 3.192 -0.008
H 0.214 1.481 1.261
H -0.696 -1.014 4.394

SMILES: C=C/C(Cc1ccc(F)cc1)=N\O